# Proton affinities (calculated, gas phase, 298.15 K, ±0.02 eV)

## C=CCC(O)CC(=O)O

| ion formed | atom | proton affinity (eV) |
| --- | --- | --- |
| C=CCC(O)CC(O)=[OH+] | O | 8.937 |

## O=C(CCO)NCCl

| ion formed | atom | proton affinity (eV) |
| --- | --- | --- |
| OCCC(=[OH+])NCCl | O | 9.250 |

## COP(=O)(O)OCS

| ion formed | atom | proton affinity (eV) |
| --- | --- | --- |
| COP(O)(=[OH+])OCS | O | 9.061 |
| C[OH+]P(=O)(O)OCS | O | 7.988 |
| COP(=O)([OH2+])OCS | O | 7.800 |
| COP(=O)(O)[OH+]CS | O | 7.772 |

## CC(=N)C#N

| ion formed | atom | proton affinity (eV) |
| --- | --- | --- |
| CC(=[NH2+])C#N | N | 8.664 |
| CC(=N)C#[NH+] | N | 7.893 |